Computed bond dissociation enthalpies (gas phase, 298.15 K, some bonds left out, machine-learned potential, ±0.03 eV):

CSC1COCCC1O

| bond | radicals formed | bond dissociation enthalpy (eV) |
| --- | --- | --- |
| C-S | methyl radical ([CH3]) + OC1CCOCC1[S] | 3.182 |
| C-S | C[S] + OC1[CH]COCC1 | 3.282 |
| C-H | CSC1COCC[C]1O + hydrogen atom ([H]) | 4.015 |
| C-H | [CH2]SC1COCCC1O + hydrogen atom ([H]) | 4.087 |
| C-H | CS[C]1COCCC1O + hydrogen atom ([H]) | 4.131 |
| C-H | CSC1[CH]OCCC1O + hydrogen atom ([H]) | 4.175 |
| C-H | CSC1CO[CH]CC1O + hydrogen atom ([H]) | 4.178 |
| C-O | CSC1[CH]CCOC1 + hydroxyl radical ([OH]) | 4.217 |
| O-H | CSC1COCCC1[O] + hydrogen atom ([H]) | 4.643 |

O=[N+]([O-])c1c(Oc2ccccc2)ccc2cncnc12

| bond | radicals formed | bond dissociation enthalpy (eV) |
| --- | --- | --- |
| C-O | O=[N+]([O-])c1[c]ccc2cncnc12 + phenoxy radical ([O]c1ccccc1) | 3.581 |
| C-O | [O]c1ccc2cncnc2c1[N+](=O)[O-] + phenyl radical ([c]1ccccc1) | 3.627 |
| C-H | O=[N+]([O-])c1c(Oc2ccccc2)ccc2[c]ncnc12 + hydrogen atom ([H]) | 4.586 |
| C-H | O=[N+]([O-])c1c(Oc2ccccc2)ccc2cn[c]nc12 + hydrogen atom ([H]) | 4.751 |
| C-H | O=[N+]([O-])c1c(Oc2c[c]ccc2)ccc2cncnc12 + hydrogen atom ([H]) | 4.903 |
| C-H | O=[N+]([O-])c1c(Oc2ccccc2)c[c]c2cncnc12 + hydrogen atom ([H]) | 4.928 |
| C-H | O=[N+]([O-])c1c(Oc2cc[c]cc2)ccc2cncnc12 + hydrogen atom ([H]) | 4.930 |
| C-H | O=[N+]([O-])c1c(Oc2[c]cccc2)ccc2cncnc12 + hydrogen atom ([H]) | 4.953 |
| C-H | O=[N+]([O-])c1c(Oc2ccccc2)[c]cc2cncnc12 + hydrogen atom ([H]) | 4.960 |

O=CCCc1cccc(Cc2ccccc2)c1

| bond | radicals formed | bond dissociation enthalpy (eV) |
| --- | --- | --- |
| C-C | [CH2]C=O + [CH2]c1cccc(Cc2ccccc2)c1 | 3.076 |
| C-H | O=CCCc1cccc([CH]c2ccccc2)c1 + hydrogen atom ([H]) | 3.605 |
| C-C | formyl radical ([CH]=O) + [CH2]Cc1cccc(Cc2ccccc2)c1 | 3.659 |
| C-H | O=CC[CH]c1cccc(Cc2ccccc2)c1 + hydrogen atom ([H]) | 3.810 |
| C-H | O=[C]CCc1cccc(Cc2ccccc2)c1 + hydrogen atom ([H]) | 3.858 |
| C-H | O=C[CH]Cc1cccc(Cc2ccccc2)c1 + hydrogen atom ([H]) | 3.918 |
| C-C | [CH2]c1cccc(CCC=O)c1 + phenyl radical ([c]1ccccc1) | 3.933 |
| C-C | O=CCCc1c[c]ccc1 + benzyl radical ([CH2]c1ccccc1) | 3.938 |
| C-C | [CH2]CC=O + [c]1cccc(Cc2ccccc2)c1 | 4.456 |
| C-H | O=CCCc1cccc(Cc2[c]cccc2)c1 + hydrogen atom ([H]) | 4.862 |
| C-H | O=CCCc1[c]ccc(Cc2ccccc2)c1 + hydrogen atom ([H]) | 4.863 |
| C-H | O=CCCc1cccc(Cc2c[c]ccc2)c1 + hydrogen atom ([H]) | 4.875 |
| C-H | O=CCCc1c[c]cc(Cc2ccccc2)c1 + hydrogen atom ([H]) | 4.876 |
| C-H | O=CCCc1[c]c(Cc2ccccc2)ccc1 + hydrogen atom ([H]) | 4.877 |
| C-H | O=CCCc1cccc(Cc2cc[c]cc2)c1 + hydrogen atom ([H]) | 4.883 |
| C-H | O=CCCc1cc[c]c(Cc2ccccc2)c1 + hydrogen atom ([H]) | 4.892 |